**Bonds broken and formed (computed, gas phase, 298.15 K, bond dissociation enthalpies in kJ/mol, from a machine-learned potential, ±2 kJ/mol)**

C=COC(C=CC(N)=O)CC#N + chloromethane, CCl -> C=COC(C)C=CC(N)=O + N#CCCl
Broken: C-C in C=COC(C=CC(N)=O)CC#N 265.9, C-Cl in chloromethane, CCl 349.7
Formed: C-C in C=COC(C)C=CC(N)=O 299.5, C-Cl in N#CCCl 297.3
ΔH = 615.6 - 596.8 = 18.8 kJ/mol

CC(=O)OCC#CCBr + ammonia, N -> NBr + CC#CCOC(C)=O
Broken: Br-C in CC(=O)OCC#CCBr 237.7, N-H in ammonia, N 448.6
Formed: Br-N in NBr 217.8, C-H in CC#CCOC(C)=O 382.2
ΔH = 686.3 - 600.0 = 86.3 kJ/mol

CC1CCN(Cc2ccccc2)CC1 + chlorine, ClCl -> CC1CCN(Cc2cccc(Cl)c2)CC1 + hydrogen chloride, Cl
Broken: C-H in CC1CCN(Cc2ccccc2)CC1 470.0, Cl-Cl in chlorine, ClCl 242.0
Formed: C-Cl in CC1CCN(Cc2cccc(Cl)c2)CC1 396.6, H-Cl in hydrogen chloride, Cl 431.1
ΔH = 712.0 - 827.7 = -115.7 kJ/mol